Calculated reaction enthalpies from bond strengths (isolated molecules, 298.15 K, bond dissociation enthalpies in kJ/mol, ±2 kJ/mol)

Cc1cc(OC(F)(F)F)sc1[Si](C)(C)C + [H][H] → Cc1ccsc1[Si](C)(C)C + OC(F)(F)F; broken C-O in Cc1cc(OC(F)(F)F)sc1[Si](C)(C)C 460, H-H in [H][H] 435; formed C-H in Cc1ccsc1[Si](C)(C)C 489, O-H in OC(F)(F)F 500; ΔH 895 - 989 = -94 kJ/mol

CSCC#N + N → N#CCN + CS; broken C-S in CSCC#N 269, N-H in N 449; formed C-N in N#CCN 326, S-H in CS 360; ΔH 718 - 686 = 32 kJ/mol

NCCCc1ccc(Cl)cc1 + N → Nc1ccc(Cl)cc1 + CCCN; broken C-C in NCCCc1ccc(Cl)cc1 436, N-H in N 449; formed C-N in Nc1ccc(Cl)cc1 437, C-H in CCCN 424; ΔH 885 - 861 = 24 kJ/mol